Conformers, computed (isolated molecules, atoms numbered as in the SMILES, hydrogens last, from a machine-learned potential, ±0.1 kcal/mol)

CC(=O)Nc1ncc(CN)cn1

conformer: shape | ΔE (kcal/mol)
- 1: C1-C2-N4-C5 0°; C2-N4-C5-N6 180°; C7-C8-C9-N10 49°; C8-C9-N10-H20 67° | 0.00
- 2: C1-C2-N4-C5 0°; C2-N4-C5-N6 -180°; C7-C8-C9-N10 -131°; C8-C9-N10-H20 -175° | 0.05
- 3: C1-C2-N4-C5 1°; C2-N4-C5-N6 179°; C7-C8-C9-N10 90°; C8-C9-N10-H20 -59° | 0.60
- 4: C1-C2-N4-C5 -178°; C2-N4-C5-N6 12°; C7-C8-C9-N10 127°; C8-C9-N10-H20 177° | 3.87
- 5: C1-C2-N4-C5 178°; C2-N4-C5-N6 174°; C7-C8-C9-N10 87°; C8-C9-N10-H20 58° | 4.39

NC(=O)[C@@H]1O[C@@H]2CCCN[C@@]2(Oc2cccc(C(=O)O)c2)CS1

- 1: H24-N1-C2-O3 -1°; N1-C2-C4-O5 7°; N10-C11-O12-C13 73°; C11-O12-C13-C14 113°; C16-C17-C18-O19 3°; C2 on C4 equatorial; C7 on C6 equatorial; N10 on C11 equatorial; O12 on C11 axial; O5 on C6 equatorial; O12 on C11 axial; C22 on C11 equatorial | 0.00
- 2: H24-N1-C2-O3 6°; N1-C2-C4-O5 28°; N10-C11-O12-C13 66°; C11-O12-C13-C14 -12°; C16-C17-C18-O19 -1° | 5.11
- 3: H24-N1-C2-O3 178°; N1-C2-C4-O5 8°; N10-C11-O12-C13 73°; C11-O12-C13-C14 116°; C16-C17-C18-O19 169°; C2 on C4 equatorial; C7 on C6 equatorial; N10 on C11 equatorial; O12 on C11 axial; O5 on C6 equatorial; O12 on C11 axial; C22 on C11 equatorial | 5.44
- 4: H24-N1-C2-O3 -179°; N1-C2-C4-O5 13°; N10-C11-O12-C13 60°; C11-O12-C13-C14 -84°; C16-C17-C18-O19 179° | 7.29
- 5: H24-N1-C2-O3 169°; N1-C2-C4-O5 28°; N10-C11-O12-C13 59°; C11-O12-C13-C14 -178°; C16-C17-C18-O19 180° | 8.97

NC(=O)[C@@H]1O[C@H]2CCCN[C@]2(Oc2cccc(C(=O)O)c2)CS1

- 1: H24-N1-C2-O3 -170°; N1-C2-C4-O5 -42°; N10-C11-O12-C13 -74°; C11-O12-C13-C14 -117°; C16-C17-C18-O19 179°; C2 on C4 axial; C7 on C6 equatorial; N10 on C11 equatorial; O12 on C11 axial; O5 on C6 equatorial; O12 on C11 axial; C22 on C11 equatorial | 0.00
- 2: H24-N1-C2-O3 171°; N1-C2-C4-O5 162°; N10-C11-O12-C13 -72°; C11-O12-C13-C14 72°; C16-C17-C18-O19 -1°; C2 on C4 axial; C7 on C6 equatorial; N10 on C11 equatorial; O12 on C11 axial; O5 on C6 equatorial; O12 on C11 axial; C22 on C11 equatorial | 0.14
- 3: H24-N1-C2-O3 -5°; N1-C2-C4-O5 -42°; N10-C11-O12-C13 -73°; C11-O12-C13-C14 -115°; C16-C17-C18-O19 -1°; C2 on C4 axial; C7 on C6 equatorial; N10 on C11 equatorial; O12 on C11 axial; O5 on C6 equatorial; O12 on C11 axial; C22 on C11 equatorial | 0.40
- 4: H24-N1-C2-O3 2°; N1-C2-C4-O5 10°; N10-C11-O12-C13 -69°; C11-O12-C13-C14 -101°; C16-C17-C18-O19 177° | 2.10

CS(=O)(=O)[C@@H]1C[C@H](S)C(=O)O1

- 1: C1-S2-C5-C6 174°; C6-C7-S8-H19 -56° | 0.00
- 2: C1-S2-C5-C6 170°; C6-C7-S8-H19 -157° | 1.34
- 3: C1-S2-C5-C6 170°; C6-C7-S8-H19 -64° | 2.00
- 4: C1-S2-C5-C6 172°; C6-C7-S8-H19 -174° | 2.01
- 5: C1-S2-C5-C6 170°; C6-C7-S8-H19 61° | 2.62

COCCC(O)(C#N)C#N

- 1: C1-O2-C3-C4 -175°; O2-C3-C4-C5 56°; C3-C4-C5-O6 -69°; C4-C5-O6-H18 42°; hydrogen bond O6-H···O2 1.86 Å | 0.00
- 2: C1-O2-C3-C4 -175°; O2-C3-C4-C5 56°; C3-C4-C5-O6 165°; C4-C5-O6-H18 171° | 3.50
- 3: C1-O2-C3-C4 -177°; O2-C3-C4-C5 -176°; C3-C4-C5-O6 -59°; C4-C5-O6-H18 -179° | 4.16
- 4: C1-O2-C3-C4 174°; O2-C3-C4-C5 -68°; C3-C4-C5-O6 -56°; C4-C5-O6-H18 179° | 4.23
- 5: C1-O2-C3-C4 -173°; O2-C3-C4-C5 -43°; C3-C4-C5-O6 -36°; C4-C5-O6-H18 65°; hydrogen bond O6-H···O2 2.07 Å | 4.32

OC[C@@H]1CCc2cncnc2N1

- 1: H13-O1-C2-C3 -173°; O1-C2-C3-C4 179° | 0.00
- 2: H13-O1-C2-C3 74°; O1-C2-C3-C4 175° | 0.29
- 3: H13-O1-C2-C3 49°; O1-C2-C3-C4 58° | 0.46
- 4: H13-O1-C2-C3 -166°; O1-C2-C3-C4 -174° | 1.09